## Calculated enthalpies of isomers (isolated molecules, 298.15 K)

### C9H11BrN2O3S (±3 kJ/mol)

isomer,ΔH relative to the lowest isomer listed (kJ/mol)
CC(=O)Nc1cccc(S(=O)(=O)NCBr)c1,6
CC(=O)NCNS(=O)(=O)c1cccc(Br)c1,0

### C12H13N (±1 kJ/mol)

isomer,ΔH relative to the lowest isomer listed (kJ/mol)
C#CC[C@H]1N[C@H]1Cc1ccccc1,4
C#CC[C@H]1N[C@@H]1Cc1ccccc1,0

### C16H30N4O2 (±4 kJ/mol)

isomer,ΔH relative to the lowest isomer listed (kJ/mol)
CCNC[C@H]1C[C@@]1([C@H](C)CCCc1nnno1)[C@H](C)OCC,317
CC(C)[C@H](C)Oc1ccn([C@H](O)N2CCC[C@@H](N(C)C)C2)n1,108
CC(C)N1CN[C@](C#N)(C(C)(C)C)[C@H]2CCN[C@H](O)[C@@]21CO,78
COC(=O)[C@H]1CN[C@H]2C[C@H](CN)CN[C@]21NC1CCCCC1,0

### C6H9NO (±1.5 kJ/mol)

isomer,ΔH relative to the lowest isomer listed (kJ/mol)
C#C[C@H]1C[C@@H](N)CO1,169
CC/C=C/C=N/C=O,42
CC[C@H](O)/C=C/C#N,26
CC(=O)/C=C/C=C/N,19
C=CC(=C)NC(C)=O,0